# Calculated electron affinities of radicals (isolated molecules, 298.15 K, ±0.5 kcal/mol)

| radical | anion | electron affinity (kcal/mol) |
| --- | --- | --- |
| O=C([CH]C1CC1)OCCc1ccccc1 | O=C([CH-]C1CC1)OCCc1ccccc1 | 37.9 |
| O=C([CH]C1CC1)OCCl | O=C([CH-]C1CC1)OCCl | 42.8 |
| O=C([CH]C1CC1)OCF | O=C([CH-]C1CC1)OCF | 43.1 |
| O=C([CH]C1CC1)OCC(F)(F)F | O=C([CH-]C1CC1)OCC(F)(F)F | 44.2 |
| O=C([CH]C1CC1)OCCO | O=C([CH-]C1CC1)OCCO | 44.5 |
| O=C([CH]C1CC1)OCBr | O=C([CH-]C1CC1)OCBr | 48.6 |
| [O]CCOC(=O)CC1CC1 | O=C(CC1CC1)OCC[O-] | 49.2 |
| O=C([CH]C(F)(F)F)OCC1CC1 | O=C([CH-]C(F)(F)F)OCC1CC1 | 63.1 |
| O=C(CC(F)(F)F)OC[S] | O=C(CC(F)(F)F)OC[S-] | 64.2 |
| O=C([CH]C(F)(F)F)OCS | O=C([CH-]C(F)(F)F)OCS | 69.1 |
| O=C([CH]C(F)(F)F)OCO | O=C([CH-]C(F)(F)F)OCO | 70.0 |
| O=C([CH]C(F)(F)F)OCBr | O=C([CH-]C(F)(F)F)OCBr | 71.8 |
| O=C([CH]C(F)(F)F)OCC(F)(F)F | O=C([CH-]C(F)(F)F)OCC(F)(F)F | 72.2 |
| O=C([CH]C(F)(F)F)OC[N+](=O)[O-] | O=C([CH-]C(F)(F)F)OC[N+](=O)[O-] | 77.4 |